Calculated tautomers (isolated molecules, 298.15 K, ±0.5 kcal/mol)

tautomer A,tautomer B,ΔH (A to B) (kcal/mol),ΔG (A to B) (kcal/mol),B at equilibrium (%)
N=C1C=CC(=C2CCNN2)C=C1,Nc1ccc(C2=NNCC2)cc1,-28.6,-28.7,>99
Nc1ccc(C2=CCNN2)cc1,Nc1ccc(C2=NNCC2)cc1,-14.3,-14.2,>99